Reaction enthalpies from bond strengths (calculated, isolated molecules, 298.15 K, bond dissociation enthalpies in kcal/mol, machine-learned potential, ±0.5 kcal/mol)

FC(F)(F)c1cnoc1 + ClCl (chlorine) → FC(F)(F)c1conc1Cl + Cl (hydrogen chloride); broken C-H in FC(F)(F)c1cnoc1 118.8, Cl-Cl in ClCl (chlorine) 57.8; formed C-Cl in FC(F)(F)c1conc1Cl 99.0, H-Cl in Cl (hydrogen chloride) 103.0; ΔH 176.6 - 202.0 = -25.4 kcal/mol

CSCSCC=O + Cl (hydrogen chloride) → CCl (chloromethane) + O=CCSCS; broken C-S in CSCSCC=O 74.0, Cl-H in Cl (hydrogen chloride) 103.0; formed C-Cl in CCl (chloromethane) 83.6, S-H in O=CCSCS 87.7; ΔH 177.0 - 171.3 = 5.7 kcal/mol